Relaxed molecules: computed positions (Å); atoms in the order of the SMILES, hydrogens last

Positions:
O1 -0.567 2.441 -1.291
N2 -1.105 2.014 -0.079
C3 -0.777 0.811 0.214
C4 -1.367 0.312 1.503
C5 -0.336 0.118 2.590
F6 0.552 -0.834 2.284
F7 -0.929 -0.245 3.733
F8 0.348 1.238 2.831
C9 0.082 -0.078 -0.602
C10 -0.331 -1.372 -0.908
C11 0.504 -2.184 -1.664
N12 1.705 -1.807 -2.105
C13 2.097 -0.568 -1.795
C14 1.332 0.329 -1.062
H15 -0.937 3.323 -1.375
H16 -2.088 1.040 1.865
H17 -1.867 -0.646 1.366
H18 -1.291 -1.747 -0.580
H19 0.196 -3.188 -1.923
H20 3.076 -0.276 -2.153
H21 1.702 1.320 -0.852

SMILES: O/N=C(/CC(F)(F)F)c1ccncc1

---

Positions:
C1 4.267 -2.763 -0.116
C2 3.670 -1.573 -0.155
C3 2.867 -1.012 0.982
O4 3.403 0.229 1.417
C5 1.443 -0.803 0.566
C6 0.836 0.387 0.542
C7 -0.554 0.624 0.132
C8 -1.155 1.841 0.464
C9 -2.473 2.107 0.125
C10 -3.211 1.152 -0.565
C11 -4.621 1.462 -0.968
F12 -4.667 2.203 -2.085
F13 -5.267 2.155 -0.022
F14 -5.332 0.355 -1.208
C15 -2.626 -0.059 -0.920
C16 -1.309 -0.318 -0.575
H17 4.194 -3.393 0.761
H18 4.835 -3.140 -0.953
H19 3.743 -0.939 -1.033
H20 2.883 -1.738 1.805
H21 4.338 0.095 1.584
H22 0.921 -1.706 0.275
H23 1.393 1.253 0.874
H24 -0.581 2.582 1.005
H25 -2.928 3.048 0.398
H26 -3.201 -0.796 -1.463
H27 -0.863 -1.257 -0.868

SMILES: C=C[C@@H](O)/C=C/c1ccc(C(F)(F)F)cc1

---

Positions:
C1 0.390 1.393 1.538
S2 1.408 0.206 0.659
O3 1.396 -1.044 1.452
C4 0.280 -0.105 -0.761
C5 1.091 -0.917 -1.757
O6 0.693 -1.927 -2.273
C7 -0.994 -0.831 -0.345
C8 -2.083 0.091 -0.042
N9 -2.919 0.854 0.195
H10 0.971 1.687 2.408
H11 -0.539 0.924 1.852
H12 0.198 2.257 0.904
H13 0.091 0.872 -1.215
H14 2.088 -0.507 -1.989
H15 -1.297 -1.498 -1.151
H16 -0.776 -1.453 0.528

SMILES: C[S@@](=O)[C@@H](C=O)CC#N

---

Positions:
C1 -1.937 1.169 2.150
S2 -1.026 2.363 1.227
O3 0.368 2.179 1.509
O4 -1.634 3.650 1.400
C5 -1.302 1.876 -0.476
N6 -0.840 0.528 -0.679
C7 0.305 0.405 -1.221
C8 0.968 -0.912 -1.380
C9 2.139 -1.206 -0.395
C10 1.643 -2.667 -0.333
C11 0.275 -2.187 -0.868
H12 -1.589 0.179 1.868
H13 -1.723 1.375 3.197
H14 -2.996 1.293 1.945
H15 -0.765 2.643 -1.046
H16 -2.372 1.959 -0.658
H17 0.870 1.284 -1.550
H18 1.316 -1.028 -2.408
H19 1.980 -0.685 0.549
H20 3.152 -1.020 -0.744
H21 1.661 -3.162 0.635
H22 2.159 -3.289 -1.061
H23 -0.413 -1.940 -0.062
H24 -0.237 -2.807 -1.598

SMILES: CS(=O)(=O)C/N=C/C1CCC1